Computed heats of reaction (isolated molecules, 298.15 K, machine-learned potential, ±0.03 eV)

reaction,type,heat of reaction (eV),ΔG (eV),log10 K
CCOC(=O)C(O)NC(C)=O + C → CC(=O)NC(C)O + CCOC=O,exchange of groups with methane,0.199,0.102,-1.7
CCOC(=O)C(O)S + C → CC + COC(=O)C(O)S,exchange of groups with methane,0.252,0.212,-3.6
CCOC(=O)C(O)S(C)(=O)=O + ClCl → CCOC(=O)C(O)S(=O)(=O)CCl + Cl,chlorination of a saturated carbon,-0.979,-0.956,16.2
CN(C)C(O)C(=O)OCC(=O)O + C → CC(=O)O + COC(=O)C(O)N(C)C,exchange of groups with methane,0.047,-0.121,2.1